Distorted molecules, computed positions (Å), displacements from the relaxed shape (Å), forces (meV/Å, ±9) and work on the way back, half of force times distance (meV). Atoms in the order of the SMILES, hydrogens last

**CCN(C(=O)O)c1ccc(F)cc1**

23
positions, displacements, forces, work
C 0.247 -2.212 1.508 0.003 0.059 0.075 -842 -1722 -3746 193
C -0.686 -1.002 1.747 -0.152 0.001 0.009 13532 3916 -2869 1039
N -0.950 -0.246 0.608 0.020 0.072 0.086 -6943 -3259 -1827 265
C -2.209 -0.761 0.069 -0.044 -0.079 0.080 9229 10594 -6662 888
O -2.920 -1.452 0.531 0.009 0.031 0.050 -7038 -6937 4197 34
O -2.436 0.039 -1.235 0.000 0.065 -0.072 1537 -1777 3307 177
C -0.100 0.456 -0.157 -0.077 -0.030 0.020 4487 4088 -2087 255
C 0.560 0.067 -1.358 0.034 0.007 0.024 -1597 -154 728 19
C 1.510 0.823 -2.113 0.035 -0.014 -0.079 -3670 4572 10119 496
C 1.880 2.017 -1.496 0.009 -0.010 -0.047 1354 180 196 -1
F 2.936 2.824 -2.144 0.142 0.046 -0.074 -2693 -1739 1903 302
C 1.366 2.395 -0.131 0.016 -0.074 0.116 3759 959 -6488 382
C 0.334 1.810 0.353 -0.056 0.121 -0.034 -4222 -5923 3271 296
H -0.385 -2.944 0.917 0.000 0.029 0.029 525 553 205 -11
H 0.565 -2.859 2.271 -0.006 -0.112 -0.085 128 -40 1958 81
H 1.158 -2.120 0.869 0.032 -0.070 0.036 -772 804 427 33
H 0.093 -0.284 2.190 0.015 0.018 -0.113 -1557 -885 1105 82
H -1.327 -1.370 2.286 0.098 -0.141 -0.031 -7671 -2349 5453 295
H -3.286 -0.319 -1.330 0.020 0.026 0.094 -2271 -330 -1180 82
H 0.177 -0.825 -1.830 -0.023 0.050 -0.016 201 -355 37 11
H 1.797 0.477 -2.913 -0.112 -0.054 0.061 3208 -3095 -8178 346
H 1.754 3.278 0.187 0.071 -0.130 0.017 1021 2310 1307 103
H -0.057 1.968 1.392 -0.009 -0.050 0.074 295 589 -1178 60

Sum of the work: 5427 meV. Energy above the relaxed shape: 5483 meV

**O=C(CCO)CC(=O)CCO**

23
positions, displacements, forces, work
O 1.246 0.242 1.329 -0.023 -0.007 0.017 -34 -454 449 -6
C 1.054 0.609 0.192 -0.011 -0.025 0.016 554 1191 -504 22
C 1.334 2.025 -0.216 -0.014 -0.025 0.019 598 601 -1101 22
C 0.047 2.862 -0.375 -0.020 -0.024 -0.001 814 403 175 13
O -0.746 2.494 -1.455 -0.008 0.007 0.003 -338 -272 -312 0
C 0.517 -0.303 -0.869 0.032 0.023 -0.012 -2528 365 970 42
C -0.938 -0.734 -0.422 -0.015 0.003 0.018 1381 -675 -372 15
O -1.828 0.074 -0.381 -0.022 -0.025 0.014 -451 714 -30 4
C -1.175 -2.173 -0.043 0.004 -0.005 0.023 379 312 -221 3
C -0.581 -2.527 1.312 0.013 -0.001 0.004 -591 87 1013 2
O 0.826 -2.533 1.314 0.012 0.006 -0.008 7 78 35 0
H 1.982 2.534 0.498 -0.005 0.040 -0.029 -156 -270 291 9
H 1.887 2.072 -1.198 0.024 0.017 -0.002 -666 -319 793 11
H 0.372 3.887 -0.555 0.011 -0.031 -0.001 -53 -11 48 0
H -0.493 2.854 0.566 -0.002 -0.003 0.000 -256 -53 201 0
H -1.291 1.752 -1.169 0.004 -0.004 -0.012 -140 -62 -51 0
H 0.409 0.150 -1.830 -0.011 -0.007 0.000 106 518 -493 2
H 1.118 -1.142 -0.919 -0.017 0.056 -0.010 1204 -1752 -127 59
H -0.748 -2.846 -0.772 -0.023 -0.021 0.038 344 -67 -344 10
H -2.235 -2.321 -0.066 0.022 -0.002 -0.017 -697 -89 270 10
H -1.002 -1.840 2.093 -0.012 0.001 0.031 425 -452 -561 11
H -0.925 -3.539 1.577 0.004 -0.010 0.016 218 328 -117 2
H 1.128 -1.627 1.487 0.016 0.008 -0.005 -118 -122 -13 1

Sum of the work: 233 meV. Energy above the relaxed shape: 233 meV